## Bonds broken and formed (computed, isolated molecules, 298.15 K, bond dissociation enthalpies in kJ/mol, ±3 kJ/mol)

NC(=O)C1COC(Cc2ccccc2)C1 + hydrogen chloride, Cl -> chlorobenzene, Clc1ccccc1 + CC1CC(C(N)=O)CO1; broken C-C in NC(=O)C1COC(Cc2ccccc2)C1 443, Cl-H in hydrogen chloride, Cl 431; formed C-Cl in chlorobenzene, Clc1ccccc1 405, C-H in CC1CC(C(N)=O)CO1 431; ΔH 874 - 836 = 38 kJ/mol